**Bonds broken and formed (calculated, gas phase, 298.15 K, bond dissociation enthalpies in kcal/mol, ±0.5 kcal/mol)**

OCCC(O)CO + Br (hydrogen bromide) → OCCC(Br)CO + O (water); broken C-O in OCCC(O)CO 97.2, Br-H in Br (hydrogen bromide) 87.2; formed C-Br in OCCC(Br)CO 72.0, O-H in O (water) 118.6; ΔH 184.4 - 190.6 = -6.2 kcal/mol